Computed conformers (gas phase, atoms numbered as in the SMILES, hydrogens last, ±0.4 kJ/mol)

C[C@@H](c1cccc(/N=C/[C@@H]2CCCO2)c1)c1ncccn1:

conformer: shape | ΔE (kJ/mol)
- 1: C1-C2-C3-C4 55°; C6-C7-N8-C9 135°; N8-C9-C10-C11 -25°; C1-C2-C16-N17 -47° | 0.00
- 2: C1-C2-C3-C4 57°; C6-C7-N8-C9 44°; N8-C9-C10-C11 -26°; C1-C2-C16-N17 -42° | 0.33
- 3: C1-C2-C3-C4 61°; C6-C7-N8-C9 47°; N8-C9-C10-C11 -108°; C1-C2-C16-N17 146° | 0.55
- 4: C1-C2-C3-C4 52°; C6-C7-N8-C9 46°; N8-C9-C10-C11 -109°; C1-C2-C16-N17 140° | 0.74
- 5: C1-C2-C3-C4 51°; C6-C7-N8-C9 136°; N8-C9-C10-C11 -14°; C1-C2-C16-N17 -42° | 1.57

C[C@@H](c1cccc(/N=C\[C@@H]2CCCO2)c1)c1ncccn1:

- 1: C1-C2-C3-C4 -131°; C6-C7-N8-C9 -118°; N8-C9-C10-C11 -107°; C1-C2-C16-N17 -49° | 0.00
- 2: C1-C2-C3-C4 -136°; C6-C7-N8-C9 -114°; N8-C9-C10-C11 -105°; C1-C2-C16-N17 127° | 0.06
- 3: C1-C2-C3-C4 27°; C6-C7-N8-C9 122°; N8-C9-C10-C11 -53°; C1-C2-C16-N17 148° | 6.13
- 4: C1-C2-C3-C4 -121°; C6-C7-N8-C9 83°; N8-C9-C10-C11 -99°; C1-C2-C16-N17 142° | 7.25
- 5: C1-C2-C3-C4 57°; C6-C7-N8-C9 99°; N8-C9-C10-C11 -79°; C1-C2-C16-N17 146° | 7.94

C(=C/[C@@H]1CN[C@H]2OCCC[C@@H]12)/c1ccccn1:

- 1: C1-C2-C3-C4 -134°; C2-C1-C12-C13 175° | 0.00
- 2: C1-C2-C3-C4 -118°; C2-C1-C12-C13 41° | 4.57
- 3: C1-C2-C3-C4 -130°; C2-C1-C12-C13 47° | 4.70
- 4: C1-C2-C3-C4 -133°; C2-C1-C12-C13 167° | 8.03

COC(=O)/C(=N/c1ccccc1Br)c1ccns1:

- 1: C1-O2-C3-O4 2°; O2-C3-C5-N6 28°; C5-N6-C7-C8 111°; C3-C5-C14-C15 158° | 0.00
- 2: C1-O2-C3-O4 2°; O2-C3-C5-N6 46°; C5-N6-C7-C8 99°; C3-C5-C14-C15 -4° | 0.05
- 3: C1-O2-C3-O4 -176°; O2-C3-C5-N6 64°; C5-N6-C7-C8 101°; C3-C5-C14-C15 -5° | 24.26

COC(=O)/C(=N\c1ccccc1Br)c1ccns1:

- 1: C1-O2-C3-O4 4°; O2-C3-C5-N6 58°; C5-N6-C7-C8 60°; C3-C5-C14-C15 -6° | 0.00
- 2: C1-O2-C3-O4 -5°; O2-C3-C5-N6 -36°; C5-N6-C7-C8 119°; C3-C5-C14-C15 0° | 3.51
- 3: C1-O2-C3-O4 1°; O2-C3-C5-N6 -130°; C5-N6-C7-C8 63°; C3-C5-C14-C15 161° | 9.09
- 4: C1-O2-C3-O4 176°; O2-C3-C5-N6 -78°; C5-N6-C7-C8 -54°; C3-C5-C14-C15 5° | 20.31

Cl[C@@H]1CC[C@H](Oc2ccccc2)C1:

- 1: C4-C5-O6-C7 174°; C5-O6-C7-C8 -2° | 0.00
- 2: C4-C5-O6-C7 77°; C5-O6-C7-C8 178° | 0.44
- 3: C4-C5-O6-C7 169°; C5-O6-C7-C8 2° | 0.85
- 4: C4-C5-O6-C7 72°; C5-O6-C7-C8 3° | 2.26